# Calculated effects of one substituent (gas phase, 298.15 K, ±0.02 eV)

## Bond dissociation enthalpy

substituent: molecule, product, bond dissociation enthalpy (eV)
vinyl: C=CCC(N)CCN, [CH2]C=C + N[CH]CCN, 2.980
phenyl: NCCC(N)Cc1ccccc1, N[CH]CCN + [CH2]c1ccccc1, 3.092
ethynyl: C#CCC(N)CCN, C#C[CH2] + N[CH]CCN, 3.166
dimethylamino: CN(C)CC(N)CCN, [CH2]N(C)C + N[CH]CCN, 3.295
formyl: NCCC(N)CC=O, N[CH]CCN + [CH2]C=O, 3.320
methylthio: CSCC(N)CCN, [CH2]SC + N[CH]CCN, 3.326
amino: NCCC(N)CN, N[CH]CCN + [CH2]N, 3.339
mercapto: NCCC(N)CS, N[CH]CCN + [CH2]S, 3.362
acetyl: CC(=O)CC(N)CCN, [CH2]C(C)=O + N[CH]CCN, 3.386
cyano: N#CCC(N)CCN, [CH2]C#N + N[CH]CCN, 3.409
acetamido: CC(=O)NCC(N)CCN, [CH2]NC(C)=O + N[CH]CCN, 3.413
cyclopropyl: NCCC(N)CC1CC1, N[CH]CCN + [CH2]C1CC1, 3.457
tert-butyl: CC(C)(C)CC(N)CCN, [CH2]C(C)(C)C + N[CH]CCN, 3.479
carboxy: NCCC(N)CC(=O)O, N[CH]CCN + [CH2]C(=O)O, 3.492
methoxycarbonyl: COC(=O)CC(N)CCN, [CH2]C(=O)OC + N[CH]CCN, 3.500
methoxy: COCC(N)CCN, [CH2]OC + N[CH]CCN, 3.524
ethyl: CCCC(N)CCN, [CH2]CC + N[CH]CCN, 3.551
isopropyl: CC(C)CC(N)CCN, [CH2]C(C)C + N[CH]CCN, 3.558
carbamoyl: NCCC(N)CC(N)=O, N[CH]CCN + [CH2]C(N)=O, 3.560
methyl: CCC(N)CCN, [CH2]C + N[CH]CCN, 3.577
hydroxy: NCCC(N)CO, N[CH]CCN + [CH2]O, 3.591
aminomethyl: NCCC(N)CCN, [CH2]CN + N[CH]CCN, 3.593
hydroxymethyl: NCCC(N)CCO, N[CH]CCN + [CH2]CO, 3.615
H: CC(N)CCN, [CH3] + N[CH]CCN, 3.618
chloro: NCCC(N)CCl, N[CH]CCN + [CH2]Cl, 3.623
acetoxy: CC(=O)OCC(N)CCN, [CH2]OC(C)=O + N[CH]CCN, 3.630
bromo: NCCC(N)CBr, N[CH]CCN + [CH2]Br, 3.632
benzyl: NCCC(N)CCc1ccccc1, N[CH]CCN + [CH2]Cc1ccccc1, 3.637
nitro: NCCC(N)C[N+](=O)[O-], N[CH]CCN + [CH2][N+](=O)[O-], 3.697
trifluoromethyl: NCCC(N)CC(F)(F)F, N[CH]CCN + [CH2]C(F)(F)F, 3.721
fluoro: NCCC(N)CF, N[CH]CCN + [CH2]F, 3.733
methylsulfonyl: CS(=O)(=O)CC(N)CCN, [CH2]S(C)(=O)=O + N[CH]CCN, 3.785

dihydroxyboryl: C=CCC(N)(C#N)B(O)O, C=CCC([NH])(C#N)B(O)O + [H], 4.456
isopropenyl: C=CCC(N)(C#N)C(=C)C, C=CCC([NH])(C#N)C(=C)C + [H], 4.497
H: C=CCC(N)C#N, C=CCC([NH])C#N + [H], 4.503
4-cyanophenyl: C=CCC(N)(C#N)c1ccc(C#N)cc1, C=CCC([NH])(C#N)c1ccc(C#N)cc1 + [H], 4.505
methyl: C=CCC(C)(N)C#N, C=CCC(C)([NH])C#N + [H], 4.512
4-(trifluoromethyl)phenyl: C=CCC(N)(C#N)c1ccc(C(F)(F)F)cc1, C=CCC([NH])(C#N)c1ccc(C(F)(F)F)cc1 + [H], 4.532

## Hydration of the carbonyl group with O

substituent: molecule, product, reaction enthalpy (eV)
nitro: O=C(CCl)C[N+](=O)[O-], O=[N+]([O-])CC(O)(O)CCl, -0.503
carbamoyl: NC(=O)CC(=O)CCl, NC(=O)CC(O)(O)CCl, -0.496
amino: NCC(=O)CCl, NCC(O)(O)CCl, -0.493
methylsulfonyl: CS(=O)(=O)CC(=O)CCl, CS(=O)(=O)CC(O)(O)CCl, -0.465
acetamido: CC(=O)NCC(=O)CCl, CC(=O)NCC(O)(O)CCl, -0.462
mercapto: O=C(CS)CCl, OC(O)(CS)CCl, -0.462
methoxycarbonyl: COC(=O)CC(=O)CCl, COC(=O)CC(O)(O)CCl, -0.449
carboxy: O=C(O)CC(=O)CCl, O=C(O)CC(O)(O)CCl, -0.448
dimethylamino: CN(C)CC(=O)CCl, CN(C)CC(O)(O)CCl, -0.447
cyano: N#CCC(=O)CCl, N#CCC(O)(O)CCl, -0.440
chloro: O=C(CCl)CCl, OC(O)(CCl)CCl, -0.435
fluoro: O=C(CF)CCl, OC(O)(CF)CCl, -0.432
methoxy: COCC(=O)CCl, COCC(O)(O)CCl, -0.423
vinyl: C=CCC(=O)CCl, C=CCC(O)(O)CCl, -0.422
bromo: O=C(CCl)CBr, OC(O)(CCl)CBr, -0.418
acetoxy: CC(=O)OCC(=O)CCl, CC(=O)OCC(O)(O)CCl, -0.416
ethynyl: C#CCC(=O)CCl, C#CCC(O)(O)CCl, -0.410
methylthio: CSCC(=O)CCl, CSCC(O)(O)CCl, -0.404
cyclopropyl: O=C(CCl)CC1CC1, OC(O)(CCl)CC1CC1, -0.391
phenyl: O=C(CCl)Cc1ccccc1, OC(O)(CCl)Cc1ccccc1, -0.385
trifluoromethyl: O=C(CCl)CC(F)(F)F, OC(O)(CCl)CC(F)(F)F, -0.374
hydroxy: O=C(CO)CCl, OCC(O)(O)CCl, -0.366
hydroxymethyl: O=C(CCl)CCO, OCCC(O)(O)CCl, -0.357
H: CC(=O)CCl, CC(O)(O)CCl, -0.347
aminomethyl: NCCC(=O)CCl, NCCC(O)(O)CCl, -0.345
ethyl: CCCC(=O)CCl, CCCC(O)(O)CCl, -0.324
methyl: CCC(=O)CCl, CCC(O)(O)CCl, -0.323
hydroperoxy: O=C(CCl)COO, OOCC(O)(O)CCl, -0.322
benzyl: O=C(CCl)CCc1ccccc1, OC(O)(CCl)CCc1ccccc1, -0.313
isopropyl: CC(C)CC(=O)CCl, CC(C)CC(O)(O)CCl, -0.256
tert-butyl: CC(C)(C)CC(=O)CCl, CC(C)(C)CC(O)(O)CCl, -0.230